Computed acidities (isolated molecules, 298.15 K, machine-learned potential, ±2 kJ/mol)

C#CCNCC(C)C

| ion formed | atom | deprotonation enthalpy (kJ/mol) |
| --- | --- | --- |
| [C-]#CCNCC(C)C | C | 1574.1 |
| C#CC[N-]CC(C)C | N | 1604.2 |

O=C(COC(F)(F)F)CC(O)Oc1ccccc1

| ion formed | atom | deprotonation enthalpy (kJ/mol) |
| --- | --- | --- |
| O=C([CH-]C(O)Oc1ccccc1)COC(F)(F)F | C | 1405.6 |
| O=C([CH-]OC(F)(F)F)CC(O)Oc1ccccc1 | C | 1412.8 |
| O=C(COC(F)(F)F)CC([O-])Oc1ccccc1 | O | 1419.7 |

Oc1c[nH]c2cc(-c3ccccc3)ccc12

| ion formed | atom | deprotonation enthalpy (kJ/mol) |
| --- | --- | --- |
| [O-]c1c[nH]c2cc(-c3ccccc3)ccc12 | O | 1463.8 |

C#CCC1CCC(C=O)CC1

| ion formed | atom | deprotonation enthalpy (kJ/mol) |
| --- | --- | --- |
| C#CCC1CC[C-](C=O)CC1 | C | 1510.5 |
| [C-]#CCC1CCC(C=O)CC1 | C | 1571.8 |

CC(=O)Nc1cccc(S(=O)(=O)NCC(N)=O)c1

| ion formed | atom | deprotonation enthalpy (kJ/mol) |
| --- | --- | --- |
| CC(=O)[N-]c1cccc(S(=O)(=O)NCC(N)=O)c1 | N | 1376.8 |
| CC(=O)Nc1cccc(S(=O)(=O)[N-]CC(N)=O)c1 | N | 1383.0 |
| CC(=O)Nc1cccc(S(=O)(=O)NCC([NH-])=O)c1 | N | 1431.5 |
| CC(=O)Nc1cccc(S(=O)(=O)N[CH-]C(N)=O)c1 | C | 1455.6 |

CC#CC(O)C(O)C=O

| ion formed | atom | deprotonation enthalpy (kJ/mol) |
| --- | --- | --- |
| CC#CC([O-])C(O)C=O | O | 1468.0 |
| CC#CC(O)C([O-])C=O | O | 1469.6 |
| CC#CC(O)[C-](O)C=O | C | 1478.6 |